## Bond strengths, calculated (gas phase, 298.15 K, some bonds left out, from a machine-learned potential, ±2 kJ/mol)

### CCc1nnc(C)[nH]1

| bond | radicals formed | bond dissociation enthalpy (kJ/mol) |
| --- | --- | --- |
| C-C | [CH3] + [CH2]c1nnc(C)[nH]1 | 331 |
| C-H | C[CH]c1nnc(C)[nH]1 + [H] | 369 |
| C-H | [CH2]c1nnc(CC)[nH]1 + [H] | 384 |
| C-H | [CH2]Cc1nnc(C)[nH]1 + [H] | 424 |
| C-C | [CH2]C + Cc1nn[c][nH]1 | 462 |
| C-C | CCc1nn[c][nH]1 + [CH3] | 467 |

### CCc1nnc(CO)o1

| bond | radicals formed | bond dissociation enthalpy (kJ/mol) |
| --- | --- | --- |
| C-C | [CH3] + [CH2]c1nnc(CO)o1 | 336 |
| C-O | [CH2]c1nnc(CC)o1 + [OH] | 344 |
| C-H | CCc1nnc([CH]O)o1 + [H] | 346 |
| C-H | C[CH]c1nnc(CO)o1 + [H] | 371 |
| C-H | [CH2]Cc1nnc(CO)o1 + [H] | 431 |
| O-H | CCc1nnc(C[O])o1 + [H] | 450 |
| C-C | CCc1nn[c]o1 + [CH2]O | 459 |
| C-C | [CH2]C + OCc1nn[c]o1 | 484 |

### CCc1nnc(CO)s1

| bond | radicals formed | bond dissociation enthalpy (kJ/mol) |
| --- | --- | --- |
| C-C | [CH3] + [CH2]c1nnc(CO)s1 | 332 |
| C-H | CCc1nnc([CH]O)s1 + [H] | 337 |
| C-O | [CH2]c1nnc(CC)s1 + [OH] | 344 |
| C-H | C[CH]c1nnc(CO)s1 + [H] | 367 |
| C-H | [CH2]Cc1nnc(CO)s1 + [H] | 426 |
| C-C | CCc1nn[c]s1 + [CH2]O | 427 |
| O-H | CCc1nnc(C[O])s1 + [H] | 445 |
| C-C | [CH2]C + OCc1nn[c]s1 | 446 |

### CCc1nnc(N=Cc2c(Br)cc3c(c2C(C)=O)OCC3F)s1

| bond | radicals formed | bond dissociation enthalpy (kJ/mol) |
| --- | --- | --- |
| C-C | [CH3] + [CH2]c1nnc(N=Cc2c(Br)cc3c(c2C(C)=O)OCC3F)s1 | 327 |
| C-Br | CCc1nnc(N=Cc2[c]cc3c(c2C(C)=O)OCC3F)s1 + [Br] | 338 |
| C-H | C[CH]c1nnc(N=Cc2c(Br)cc3c(c2C(C)=O)OCC3F)s1 + [H] | 365 |
| C-H | CCc1nnc(N=Cc2c(Br)cc3c(c2C(C)=O)OC[C]3F)s1 + [H] | 366 |
| C-H | CCc1nnc(N=[C]c2c(Br)cc3c(c2C(C)=O)OCC3F)s1 + [H] | 397 |
| C-H | CCc1nnc(N=Cc2c(Br)cc3c(c2C(C)=O)O[CH]C3F)s1 + [H] | 399 |
| C-N | CCc1nn[c]s1 + CC(=O)c1c(C=[N])c(Br)cc2c1OCC2F | 400 |
| C-F | CCc1nnc(N=Cc2c(Br)cc3c(c2C(C)=O)OC[CH]3)s1 + [F] | 402 |
| C-C | CCc1nnc(N=Cc2[c]c3c(cc2Br)C(F)CO3)s1 + C[C]=O | 405 |
| C-H | [CH2]C(=O)c1c(C=Nc2nnc(CC)s2)c(Br)cc2c1OCC2F + [H] | 405 |
| C-H | [CH2]Cc1nnc(N=Cc2c(Br)cc3c(c2C(C)=O)OCC3F)s1 + [H] | 426 |
| C-C | [CH2]C + CC(=O)c1c(C=Nc2nn[c]s2)c(Br)cc2c1OCC2F | 443 |
| C-C | [CH]=Nc1nnc(CC)s1 + CC(=O)c1[c]c(Br)cc2c1OCC2F | 454 |
| C-H | CCc1nnc(N=Cc2c(Br)[c]c3c(c2C(C)=O)OCC3F)s1 + [H] | 481 |

### CCc1nnc[nH]1

| bond | radicals formed | bond dissociation enthalpy (kJ/mol) |
| --- | --- | --- |
| C-C | [CH3] + [CH2]c1nnc[nH]1 | 334 |
| C-H | C[CH]c1nnc[nH]1 + [H] | 371 |
| N-H | CCC1=NN=C[N]1 + [H] | 418 |
| C-H | [CH2]Cc1nnc[nH]1 + [H] | 424 |
| C-C | [CH2]C + [c]1nnc[nH]1 | 464 |
| C-H | CCc1nn[c][nH]1 + [H] | 494 |

### CCc1nncc(C(=O)Nc2cnncn2)c1OC

| bond | radicals formed | bond dissociation enthalpy (kJ/mol) |
| --- | --- | --- |
| C-O | CCc1nncc(C(=O)Nc2cnncn2)c1[O] + [CH3] | 266 |
| C-C | [CH3] + [CH2]c1nncc(C(=O)Nc2cnncn2)c1OC | 333 |
| C-H | C[CH]c1nncc(C(=O)Nc2cnncn2)c1OC + [H] | 368 |
| C-N | CCc1nncc([C]=O)c1OC + [NH]c1cnncn1 | 379 |
| C-C | [CH2]C + COc1[c]nncc1C(=O)Nc1cnncn1 | 398 |
| C-C | CCc1nnc[c]c1OC + O=[C]Nc1cnncn1 | 405 |
| C-O | CCc1[c]c(C(=O)Nc2cnncn2)cnn1 + C[O] | 408 |
| C-H | [CH2]Oc1c(C(=O)Nc2cnncn2)cnnc1CC + [H] | 414 |
| C-H | [CH2]Cc1nncc(C(=O)Nc2cnncn2)c1OC + [H] | 425 |
| C-H | CCc1nncc(C(=O)Nc2[c]nncn2)c1OC + [H] | 460 |
| C-H | CCc1nncc(C(=O)Nc2cnn[c]n2)c1OC + [H] | 461 |
| N-H | CCc1nncc(C(=O)[N]c2cnncn2)c1OC + [H] | 463 |
| C-H | CCc1nn[c]c(C(=O)Nc2cnncn2)c1OC + [H] | 464 |
| C-N | CCc1nncc(C([NH])=O)c1OC + [c]1cnncn1 | 469 |